# Computed heats of reaction (gas phase, 298.15 K, ±0.7 kcal/mol)

reaction: type, reaction enthalpy (kcal/mol), Gibbs energy of reaction (kcal/mol)
COC(S)(CCl)OC + Cl (hydrogen chloride) → COC(C)(S)OC + ClCl (chlorine): reverse of the chlorination of a saturated carbon, 25.9, 25.6
COC(CN(C)C)(OC)C(O)O → COC(C=O)(CN(C)C)OC + O (water): reverse of the hydration of the carbonyl group, 10.0, -2.6
COC(C[Si](C)(C)C)(OC)C(O)C#N → COC(C=O)(C[Si](C)(C)C)OC + C#N (hydrogen cyanide): reverse of the addition of hydrogen cyanide to the carbonyl group, 16.4, 4.6
CCBr (bromoethane) + COC(OC)S(C)(=O)=O → COC(CBr)(OC)S(C)(=O)=O + C (methane): reverse of the exchange of groups with methane, -2.4, 0.5
COC(N)(CBr)OC + 2 O (water) → COC(CBr)(OC)[N+](=O)[O-] + 3 [H][H] (hydrogen): reverse of the reduction of the nitro group with hydrogen, 113.3, 110.2
COC(Cc1ccc(C#N)cc1)(OC)C(Cl)C#N + Cl (hydrogen chloride) → COC(CC#N)(Cc1ccc(C#N)cc1)OC + ClCl (chlorine): reverse of the chlorination of a saturated carbon, 20.5, 19.4
COC(CC(=O)O)(Cc1ccncc1)OCCl + Cl (hydrogen chloride) → COC(CC(=O)O)(Cc1ccncc1)OC + ClCl (chlorine): reverse of the chlorination of a saturated carbon, 31.2, 30.4
COC(C)(OC)C(C)C + O=C=O (carbon dioxide) → COC(CC(=O)O)(OC)C(C)C: reverse of the loss of carbon dioxide, 9.0, 20.5